## Calculated proton affinities (gas phase, 298.15 K, machine-learned potential, ±0.02 eV)

### CS(=O)(=O)NCC=O

ion formed: atom | proton affinity (eV)
CS(=O)(=[OH+])NCC=O: O | 8.615

### CS(=O)(=O)NCCN

CS(=O)(=O)NCC[NH3+]: N | 9.741

### CS(=O)(=O)NCCO

CS(=O)(=[OH+])NCCO: O | 8.917

### CS(=O)(=O)NCCc1ccccc1

CS(=O)(=[OH+])NCCc1ccccc1: O | 8.815